# Calculated geometry (gas phase, Å, at the energy minimum)

## CCO[C@H]1CN[C@H]2CCCCNC[C@H]21, C11H22N2O

Rotational constants (GHz): 1.075, 0.443, 0.406

36
CCO[C@H]1CN[C@H]2CCCCNC[C@H]21 C11H22N2O
C 0.10 4.03 0.98
C -0.32 3.34 -0.30
O -0.18 1.95 -0.11
C -0.54 1.19 -1.25
C 0.60 1.13 -2.26
N 1.58 0.23 -1.65
C 0.82 -0.80 -0.91
C 1.54 -1.10 0.40
C 1.36 -2.50 0.98
C -0.01 -2.86 1.56
C -1.16 -2.90 0.54
N -2.07 -1.76 0.53
C -1.43 -0.45 0.47
C -0.65 -0.28 -0.83
H 1.14 3.80 1.20
H -0.51 3.70 1.81
H 0.00 5.11 0.87
H -1.36 3.57 -0.54
H 0.29 3.68 -1.14
H -1.48 1.57 -1.67
H 1.05 2.10 -2.48
H 0.24 0.70 -3.20
H 2.09 0.78 -0.96
H 0.83 -1.71 -1.52
H 1.29 -0.34 1.14
H 2.61 -0.99 0.18
H 2.11 -2.64 1.76
H 1.60 -3.23 0.20
H 0.08 -3.84 2.02
H -0.26 -2.16 2.37
H -1.77 -3.78 0.71
H -0.75 -3.01 -0.47
H -2.64 -1.80 1.37
H -0.77 -0.24 1.32
H -2.22 0.30 0.50
H -1.23 -0.78 -1.61

## CCO[C@H]1CN[C@@H]2CCCCNC[C@H]21, C11H22N2O

Rotational constants (GHz): 1.027, 0.478, 0.363

36
CCO[C@H]1CN[C@@H]2CCCCNC[C@H]21 C11H22N2O
C 1.88 -0.43 -3.94
C 2.06 -0.43 -2.44
O 1.51 0.76 -1.92
C 1.51 0.80 -0.51
C 1.42 2.23 -0.02
N 1.00 2.02 1.36
C -0.14 1.09 1.28
C -0.42 0.47 2.63
C -1.65 -0.42 2.73
C -1.58 -1.72 1.92
C -2.27 -1.66 0.55
N -2.12 -0.38 -0.14
C -0.85 -0.17 -0.81
C 0.29 0.11 0.17
H 0.82 -0.41 -4.19
H 2.35 0.46 -4.37
H 2.33 -1.31 -4.38
H 1.57 -1.30 -1.99
H 3.13 -0.48 -2.17
H 2.43 0.35 -0.14
H 0.68 2.77 -0.63
H 2.37 2.75 -0.08
H 0.74 2.88 1.81
H -1.04 1.61 0.93
H 0.47 -0.09 2.94
H -0.52 1.29 3.36
H -1.78 -0.68 3.79
H -2.54 0.14 2.44
H -0.53 -2.02 1.81
H -2.05 -2.53 2.47
H -3.34 -1.79 0.72
H -1.93 -2.50 -0.06
H -2.86 -0.29 -0.81
H -0.96 0.71 -1.45
H -0.58 -1.01 -1.47
H 0.62 -0.83 0.62